Calculated reaction energies (gas phase, 298.15 K, ±0.6 to 1.1 kcal/mol)

reaction: reaction enthalpy (kcal/mol); ΔG (kcal/mol); log10 K
CNc1ccnnc1 + O[N+](=O)[O-] → CNc1cnncc1[N+](=O)[O-] + O: -29.7; -28.0; 20.5
CNc1ccnnc1 + ClCl → CNc1ccnnc1Cl + Cl: -31.6; -31.5; 23.1
CNc1ccnnc1C#CC(c1ccncn1)S(N)(=O)=O + ClCl → CNc1cc(Cl)nnc1C#CC(c1ccncn1)S(N)(=O)=O + Cl: -27.8; -27.5; 20.2
CNc1ccnnc1C#CC(c1ccncn1)S(N)(=O)=O + ClCl → CNc1ccnnc1C#CC(Cl)(c1ccncn1)S(N)(=O)=O + Cl: -23.9; -22.9; 16.8
CNc1ccnnn1 + ClCl → CNc1nnncc1Cl + Cl: -29.0; -28.5; 20.9
CNc1ccnnn1 + O[N+](=O)[O-] → CNc1cc([N+](=O)[O-])nnn1 + O: -25.2; -23.8; 17.5
CNc1ccno1 + ClCl → CNc1cc(Cl)no1 + Cl: -27.1; -26.7; 19.6
CNc1ccno1 + ClCl → ClCNc1ccno1 + Cl: -30.5; -30.0; 22.0
CNc1ccns1 + ClCl → ClCNc1ccns1 + Cl: -30.9; -30.3; 22.2
CNc1ccns1 + O[N+](=O)[O-] → CNc1sncc1[N+](=O)[O-] + O: -34.3; -33.1; 24.3
CNc1ccoc1 + O[N+](=O)[O-] → CNc1coc([N+](=O)[O-])c1 + O: -26.3; -25.1; 18.4
CNc1ccoc1 + O[N+](=O)[O-] → CNc1cocc1[N+](=O)[O-] + O: -29.9; -28.5; 20.9